## Enthalpies of isomers (calculated, isolated molecules, 298.15 K)

### C9H9NO2 (±0.02 eV)

| isomer | relative enthalpy (eV) |
| --- | --- |
| O/N=C/C=C\Oc1ccccc1 | 0.000 |
| C(=C\c1ccco1)/C=N/[C@H]1CO1 | 0.237 |
| C/C=C/c1ccc([N+](=O)[O-])cc1 | 0.511 |
| O=[N+]([O-])C/C=C/c1ccccc1 | 0.625 |
| C=CCc1ccc([N+](=O)[O-])cc1 | 0.715 |
| C#CC/C=C/C=C/C=C/[N+](=O)[O-] | 3.316 |

### C15H32N2O3Si (±0.013 eV)

| isomer | relative enthalpy (eV) |
| --- | --- |
| CC(C)[C@]1([Si](C)(C)C)CCN[C@](CO)(C(=O)OCCN)C1 | 0.000 |
| CC(C)[C@]1([Si](C)(C)C)CCN[C@@](CO)(C(=O)OCCN)C1 | 0.107 |

### C5H9NO2 (±0.008 eV)

| isomer | relative enthalpy (eV) |
| --- | --- |
| C/C=N/C(=O)COC | 0.000 |
| C/C=N\C(=O)COC | 0.066 |

### C12H13NO3S (±0.012 eV)

| isomer | relative enthalpy (eV) |
| --- | --- |
| O=C(Nc1ccccc1)[C@H]1CO[C@@H]2CSO[C@@H]21 | 0.000 |
| O=C(Nc1ccccc1)[C@H]1CO[C@H]2CSO[C@H]21 | 0.045 |
| O=C(Nc1ccccc1)[C@H]1CO[C@@H]2CSO[C@H]21 | 0.568 |
| O=C(Nc1ccccc1)[C@H]1CO[C@H]2CSO[C@@H]21 | 0.570 |